Reaction enthalpies from bond strengths, computed (gas phase, 298.15 K, bond dissociation enthalpies in kcal/mol, ±0.5 kcal/mol)

NCc1c[nH]cn1 + bromine, BrBr -> Brc1c[nH]cn1 + NCBr
Broken: C-C in NCc1c[nH]cn1 101.9, Br-Br in bromine, BrBr 46.0
Formed: C-Br in Brc1c[nH]cn1 84.9, C-Br in NCBr 68.1
ΔH = 147.9 - 153.0 = -5.1 kcal/mol